Tautomeric equilibria, computed (gas phase, 298.15 K, ±0.02 eV)

tautomer A: tautomer B | ΔH (A to B) (eV) | ΔG (A to B) (eV)
COc1cccc(C=CCC(=O)O)c1: COc1cccc(C=CC=C(O)O)c1 | 0.857 | 0.847
COC1CCC(=O)C(C(=O)O)C1: COC1CC=C(O)C(C(=O)O)C1 | 0.445 | 0.434
COC1CCC(=O)C(C(=O)O)C1: COC1CCC(O)=C(C(=O)O)C1 | -0.086 | -0.077
COC1CCC(=O)C(C(=O)O)C1: COC1CC=C(O)C(=C(O)O)C1 | 1.154 | 1.127
CSC(C)(C)CC(N)=O: CSC(C)(C)CC(=N)O | 0.539 | 0.553
CSC(C)(C)CC(N)=O: CSC(C)(C)C=C(N)O | 0.848 | 0.851
CC(=O)Oc1cccc(C(C)C)c1: C=C(O)Oc1cccc(C(C)C)c1 | 1.052 | 1.076
Clc1ccc(-c2cnc[nH]2)cc1: Clc1ccc(-c2c[nH]cn2)cc1 | -0.076 | -0.071
CSCC#CCC=O: CSCC#CC=CO | 0.031 | 0.063
NC1CCN(N)C(=O)C1: NC1C=C(O)N(N)CC1 | 0.907 | 0.947
FC(F)(F)OC(=S)Cc1ccccc1: FC(F)(F)OC(S)=Cc1ccccc1 | 0.289 | 0.266
O=C(O)C1C2C(CF)C12: OC(O)=C1C2C(CF)C12 | 1.582 | 1.552
CC(=O)NCCCCCC(C)C: CC(O)=NCCCCCC(C)C | 0.591 | 0.590
CC(=O)NCCCCCC(C)C: C=C(O)NCCCCCC(C)C | 1.068 | 1.093
C#Cc1oc(NC(C)=O)cc1CN: C#Cc1oc(N=C(C)O)cc1CN | 0.312 | 0.350
C#Cc1oc(NC(C)=O)cc1CN: C#Cc1oc(NC(=C)O)cc1CN | 1.039 | 1.058
C#Cc1oc(NC(C)=O)cc1CN: C#CC1=C(CN)CC(=NC(=C)O)O1 | 1.254 | 1.289
C#Cc1oc(NC(C)=O)cc1CN: C#CC1=C(CN)CC(=NC(C)=O)O1 | 0.503 | 0.527
COC(=O)C(CSC)OC(C)=O: COC(O)=C(CSC)OC(C)=O | 1.080 | 1.068
COC(=O)C(CSC)OC(C)=O: C=C(O)OC(CSC)=C(O)OC | 2.217 | 2.226
COC(=O)C(CSC)OC(C)=O: C=C(O)OC(CSC)C(=O)OC | 1.183 | 1.197